Geometry (computed, isolated molecules, Å, at the energy minimum)

38
C12H23F2N
C 1.3304 2.8704 1.1131
H 1.2438 3.4413 0.1901
H -1.9149 1.6869 1.1825
H 1.3328 0.6143 2.7146
C 0.2679 1.7728 1.2136
H 1.5592 0.3520 0.3003
F 1.1563 -3.4676 -1.3867
H -0.5364 1.5904 -1.5206
N -1.6482 -3.1517 0.5351
C -0.0915 -1.0316 -2.2160
C -1.1122 2.4176 1.0807
H -1.3027 -3.3371 -1.5041
H -0.4234 0.4458 2.8095
H -1.0921 -0.7000 -2.5122
H 1.1445 2.0907 -1.4181
H 1.2234 3.5698 1.9434
C 0.3856 1.1460 2.6053
C 0.8517 0.1610 -2.3152
H -1.4314 -0.1599 0.1497
H -2.2642 -3.9482 0.4559
C 0.9800 -2.4941 -0.4456
H 0.1985 -1.8176 -2.9143
C -0.2112 -1.6193 -0.8060
C 0.5361 0.6979 0.1267
C 0.4772 1.2372 -1.3033
H 0.8043 0.5684 -3.3264
H -1.2464 3.1618 1.8673
H 2.3342 2.4442 1.1589
F 2.1518 -1.7944 -0.4078
H -0.3111 -0.9611 1.2378
H 0.3451 1.9232 3.3697
H -2.3011 -1.9411 -1.1111
H 0.8489 -2.9838 0.5158
H -2.0920 -2.5027 1.1702
C -1.4451 -2.5379 -0.7771
C -0.3982 -0.5124 0.2469
H 1.8806 -0.1563 -2.1463
H -1.2302 2.9251 0.1236

Structure: CC(C)(C)[C@@H]1CCC[C@@](CN)(C(F)F)C1

58
C20H35ClN2
H -0.2690 -2.7369 0.6027
H -3.4913 2.2389 0.4514
H 2.2406 2.0688 0.0686
H -1.3486 -3.9188 -0.1263
C -3.4820 1.1602 2.3143
H 0.4111 -0.6278 0.8532
H 2.4365 -0.0186 0.7127
H 3.4398 4.1132 -1.6196
H 4.3698 -1.3893 0.6706
C -2.2925 0.3004 -1.1107
H 1.9742 -1.0420 -1.9639
C 4.6941 0.2578 -0.7008
H -4.0462 -0.9071 2.4272
C -1.5654 0.1714 0.2311
H 5.5845 2.4420 -2.0474
C 4.0703 0.8544 -1.9616
H -2.1512 -0.5994 -1.7042
C -2.5115 -3.1333 2.1029
H -3.6804 -1.9809 -0.9349
H -4.4695 1.5236 2.6017
H 4.6711 0.9931 0.1098
H -1.6019 -3.0408 2.6981
H -2.8772 1.1195 3.2219
H -4.5716 -2.3683 0.5378
H 4.2833 2.5799 -3.2269
H -1.5866 -0.8094 2.1082
H -3.6787 -3.6241 -0.3065
C 1.8796 -0.2366 -1.2266
C 3.6560 3.1234 -1.2218
C -2.4029 -2.3040 0.8171
H -3.3551 -2.8288 2.7216
C 3.9384 -0.9851 -0.2450
H -4.2891 -0.1818 0.8584
H 2.1222 1.1666 -2.8085
C -1.1990 -2.8514 0.0460
Cl -0.3409 1.6810 2.2374
H 4.3125 0.2094 -2.8106
N 2.5185 -0.7264 -0.0121
H 5.7452 0.0235 -0.8837
H -2.6469 -4.1875 1.8565
C -3.5969 -0.2288 1.7019
H -2.7054 3.1116 1.7607
H -1.8771 1.1256 -1.6863
C 2.5494 1.0070 -1.8152
C 2.3695 2.2947 -0.9919
H -3.3595 0.4657 -0.9783
C -2.2496 -0.8021 1.2340
C -0.1160 -0.2001 0.0020
H -1.0621 2.2559 0.1011
C -2.8448 2.1224 1.3251
C -1.5071 1.5969 0.8441
H -1.0730 -2.3758 -0.9253
H 4.0094 -1.7665 -1.0066
C 4.5140 2.2972 -2.1979
H 1.4729 2.8284 -1.3017
H 4.1860 3.2721 -0.2816
N 0.4592 0.0384 -1.1011
C -3.6589 -2.5714 -0.0210

Structure: CC(C)(C)[C@@H]1CCC[C@@H](Cl)[C@@]1(C)/C=N/[C@@H]1NCC[C@@H]2CCC[C@@H]21